Conformers of O=CCC(=O)/N=C/Cl (computed, gas phase, atoms numbered as in the SMILES, hydrogens last, ±0.4 kJ/mol)

{"conformer": "1", "shape": "O1-C2-C3-C4 -2°; C2-C3-C4-O5 106°; C3-C4-N6-C7 113°", "energy_above_the_lowest_kj_per_mol": 0.00}
{"conformer": "2", "shape": "O1-C2-C3-C4 -131°; C2-C3-C4-O5 -7°; C3-C4-N6-C7 -135°", "energy_above_the_lowest_kj_per_mol": 5.54}
{"conformer": "3", "shape": "O1-C2-C3-C4 126°; C2-C3-C4-O5 -116°; C3-C4-N6-C7 140°", "energy_above_the_lowest_kj_per_mol": 7.23}
{"conformer": "4", "shape": "O1-C2-C3-C4 137°; C2-C3-C4-O5 123°; C3-C4-N6-C7 -133°", "energy_above_the_lowest_kj_per_mol": 9.43}